# Star of single atoms of Na, Na20, calculated

Start (Å):
Na -0.79 6.12 0.02
Na -1.49 3.69 0.10
Na -2.21 1.50 0.03
Na -3.07 -0.75 -0.01
Na -3.64 -3.28 0.03
Na -4.47 -5.35 0.13
Na -2.27 -4.75 0.06
Na -0.36 -3.44 0.03
Na 1.65 -1.97 0.01
Na 3.65 -0.50 0.06
Na 5.55 0.89 -0.05
Na 7.66 2.33 -0.05
Na 3.63 2.59 -0.01
Na 1.21 2.61 0.02
Na -3.59 2.69 0.12
Na -6.14 2.58 0.06
Na -5.58 0.88 -0.11
Na 2.23 -4.86 0.04
Na 4.15 -6.24 0.04
Na 3.74 -3.18 -0.05

Relaxed: Na20
Energy released: 19.9 eV, ±2%

Relaxed positions (Å):
Na (0.78, 6.12, 0.41); Na (-1.86, 3.94, 1.22); Na (0.38, 3.14, -1.51); Na (-0.99, 0.56, 2.02); Na (-3.39, -1.98, 0.97); Na (-2.23, -5.10, -0.48); Na (-0.06, -3.03, 1.50); Na (-2.47, -2.05, -2.48); Na (0.39, -0.33, -1.18); Na (2.53, -0.41, 1.75); Na (3.52, -1.47, -2.05); Na (5.80, -0.93, 0.64); Na (3.65, 1.88, -0.76); Na (1.62, 3.06, 1.94); Na (-2.77, 1.41, -1.33); Na (-5.66, -0.62, -1.35); Na (-4.51, 1.29, 1.73); Na (0.82, -3.87, -2.00); Na (0.89, -6.36, 0.68); Na (3.40, -3.72, 0.75)

Heated to 2200 K, 1.5 ps at each temperature: Na9, Na7, Na3 and Na